# Computed enthalpies of isomers (isolated molecules, 298.15 K, ±1.2 kJ/mol)

## CH8B2O2Si

isomer	enthalpy above the lowest of these (kJ/mol)
OB(O)BC[SiH3]	14
OB(O)CB[SiH3]	0

## C11H14F3N

isomer	enthalpy above the lowest of these (kJ/mol)
C=C[C@@]1(C#N)CCCC[C@H](C(F)(F)F)C1	0
C=C[C@@]1(C#N)CCCC[C@@H](C(F)(F)F)C1	0

## C16H26N4OS

isomer	enthalpy above the lowest of these (kJ/mol)
C=C[C@@H]1C[C@@H]2NCCC[C@@H]2C[C@H]1CSc1noc(N(C)C)n1	16
C=C[C@@H]1C[C@@H]2NCCC[C@H]2C[C@@H]1CSc1noc(N(C)C)n1	8
C=C[C@@H]1C[C@H]2NCCC[C@@H]2C[C@@H]1CSc1noc(N(C)C)n1	5
C=C[C@@H]1C[C@@H]2NCCC[C@H]2C[C@H]1CSc1noc(N(C)C)n1	0

## C17H23N

isomer	enthalpy above the lowest of these (kJ/mol)
C(=C/[C@@H]1CCc2cccnc2C1)/C1CCCCC1	5
C(=C\[C@@H]1CCc2cccnc2C1)/C1CCCCC1	0